Reaction thermochemistry, computed (gas phase, 298.15 K, from a machine-learned potential, ±0.6 kcal/mol)

reaction: ΔH (kcal/mol)
O=C(O)c1cc(C(F)(F)F)cc(C2CC2)n1 + [H][H] (hydrogen) = CCCc1cc(C(F)(F)F)cc(C(=O)O)n1: -34.4
O=[N+]([O-])CCOO + ClCl (chlorine) = O=[N+]([O-])C(Cl)COO + Cl (hydrogen chloride): -23.4
C=CCC(=O)OCCC + C (methane) = C=CCC(=O)OCC + CC (ethane): 2.6
CS(=O)(=O)c1ccc(F)[nH]1 + O[N+](=O)[O-] (nitric acid) = CS(=O)(=O)c1[nH]c(F)cc1[N+](=O)[O-] + O (water): -25.4
CPCC(C)=O + ClCl (chlorine) = CPC(Cl)C(C)=O + Cl (hydrogen chloride): -26.0
CN(CP(C)C)C(=O)CCCO + C (methane) = CCCCO (1-butanol) + CN(C=O)CP(C)C: 8.0
C=NC(=O)CC(C)C + ClCl (chlorine) = C=NC(=O)C(Cl)C(C)C + Cl (hydrogen chloride): -27.9
CN=C(CC#N)CCCl + O (water) = CN=C(CCCl)CC(N)=O: -19.8